Enthalpies of isomers, calculated (gas phase, 298.15 K)

C8H13F3O (±0.01 eV)

{"isomer": "C/C(=C/C(C)(C)C)OC(F)(F)F", "delta_h_relative_to_the_lowest_isomer_listed_ev": 0.000}
{"isomer": "C/C(=C\\C(C)(C)C)OC(F)(F)F", "delta_h_relative_to_the_lowest_isomer_listed_ev": 0.071}

C13H20N4O5S (±0.04 eV)

{"isomer": "CCOc1cc(OCC)c(S(N)(=O)=O)c(NC(=O)N2CCC2)n1", "delta_h_relative_to_the_lowest_isomer_listed_ev": 0.000}
{"isomer": "CCO[C@@]12OCN[C@@H]1CO[C@@H]2NCc1cc(S(N)(=O)=O)ccn1", "delta_h_relative_to_the_lowest_isomer_listed_ev": 0.592}
{"isomer": "CC[C@@]1(C)OCCCC[C@@]1(C(=O)Oc1nccnn1)S(N)(=O)=O", "delta_h_relative_to_the_lowest_isomer_listed_ev": 1.158}
{"isomer": "COCS(=O)(=O)c1nnc(OC(=O)C2CCCCC2)cc1NN", "delta_h_relative_to_the_lowest_isomer_listed_ev": 1.911}
{"isomer": "CCO[C@@]1(C)Cc2c([nH]c(O)c2S[C@H](NC=O)OC/C=N/O)N1", "delta_h_relative_to_the_lowest_isomer_listed_ev": 2.022}
{"isomer": "N[C@@H]([C@@H]1[C@@H]2SC[C@@H](C=O)[C@@H]2[C@@]1(O)CO)[C@@H](Cc1ncno1)NO", "delta_h_relative_to_the_lowest_isomer_listed_ev": 2.739}
{"isomer": "C#C[C@@H]1CCO[C@](NN)(S(N)(=O)=O)C[C@@]1(C#CC(C)C)[N+](=O)[O-]", "delta_h_relative_to_the_lowest_isomer_listed_ev": 6.629}

C3H5ClN4 (±0.016 eV)

{"isomer": "NNc1ncc(Cl)[nH]1", "delta_h_relative_to_the_lowest_isomer_listed_ev": 0.000}
{"isomer": "Cn1nnnc1CCl", "delta_h_relative_to_the_lowest_isomer_listed_ev": 0.305}

C12H22N2 (±0.03 eV)

{"isomer": "C1CC[C@@]23CCCC[C@H]2NCN[C@H]3C1", "delta_h_relative_to_the_lowest_isomer_listed_ev": 0.000}
{"isomer": "C1CC[C@@H]2NCN[C@@H]3CCC[C@]23CC1", "delta_h_relative_to_the_lowest_isomer_listed_ev": 0.465}
{"isomer": "C1CC[C@@H]2NC[C@H]3CCC[C@@H]3[C@@H]2NC1", "delta_h_relative_to_the_lowest_isomer_listed_ev": 0.517}

C10H10S (±0.009 eV)

{"isomer": "C#C[C@@H]1CC[C@H]1c1cccs1", "delta_h_relative_to_the_lowest_isomer_listed_ev": 0.000}
{"isomer": "C#C[C@@H]1CC[C@@H]1c1cccs1", "delta_h_relative_to_the_lowest_isomer_listed_ev": 0.072}

C8H12Si (±0.008 eV)

{"isomer": "C#CC[C@@H]1C[C@H]1/C=C/[SiH3]", "delta_h_relative_to_the_lowest_isomer_listed_ev": 0.000}
{"isomer": "C#CC[C@@H]1C[C@@H]1/C=C/[SiH3]", "delta_h_relative_to_the_lowest_isomer_listed_ev": 0.012}
{"isomer": "C#CC[C@@H]1C[C@H]1/C=C\\[SiH3]", "delta_h_relative_to_the_lowest_isomer_listed_ev": 0.024}
{"isomer": "C#CC[C@@H]1C[C@@H]1/C=C\\[SiH3]", "delta_h_relative_to_the_lowest_isomer_listed_ev": 0.083}

C15H24N4O3 (±0.04 eV)

{"isomer": "CC(=O)[C@@H]1C[C@@H](C(=O)Nc2cc[nH]n2)C[C@@H](CN)[C@@H]1CCO", "delta_h_relative_to_the_lowest_isomer_listed_ev": 0.000}
{"isomer": "CN(CC(=O)[C@@H]1OCCCC[C@@H]2NCCC[C@@H]21)c1nnco1", "delta_h_relative_to_the_lowest_isomer_listed_ev": 1.877}
{"isomer": "COC1(CC[C@@H]2CCC[C@H](NC(=O)c3nnno3)C2)CCC1", "delta_h_relative_to_the_lowest_isomer_listed_ev": 2.701}
{"isomer": "CC(C)(NO)[C@@H]1CCCCC[C@H](OC(=O)c2cnnnc2)C1", "delta_h_relative_to_the_lowest_isomer_listed_ev": 3.380}

C4H10O2Si (±0.007 eV)

{"isomer": "COCO/C=C/[SiH3]", "delta_h_relative_to_the_lowest_isomer_listed_ev": 0.000}
{"isomer": "COCO/C=C\\[SiH3]", "delta_h_relative_to_the_lowest_isomer_listed_ev": 0.025}